**Computed electron affinities of radicals (isolated molecules, 298.15 K, ±0.5 kcal/mol)**

radical	anion	electron affinity (kcal/mol)
CS[CH]C(=O)c1cccc(C2CC2)c1	CS[CH-]C(=O)c1cccc(C2CC2)c1	45.1
Cc1csc([NH])n1	Cc1csc([NH-])n1	46.0
[O]CN1CCN(F)CC1	[O-]CN1CCN(F)CC1	55.0
[C]#CCC(C)=C[Si](C)(C)C	[C-]#CCC(C)=C[Si](C)(C)C	71.0